Geometry of CS/C=C(/C1CC1)C(C)(C)C, C10H18S, calculated (gas phase, Å, at the energy minimum)

Rotational constants (GHz): 1.134, 0.747, 0.519

29
CS/C=C(/C1CC1)C(C)(C)C
H -2.47 -1.13 -2.01
H 1.72 2.30 3.08
C 0.49 0.62 1.13
C -0.00 -0.29 0.28
C -0.81 0.96 -1.72
H 1.22 3.91 2.54
H -1.99 -2.10 -0.62
C 1.44 2.90 2.21
H -1.67 1.15 -2.37
H -0.84 -1.79 -1.93
H 1.93 -1.04 -1.54
C 2.14 -1.80 0.52
H 1.67 -2.84 -1.40
H -0.00 0.57 -2.33
C 0.69 -1.62 0.20
H -3.27 0.53 -0.52
H 2.72 -0.93 0.81
C -2.41 0.45 0.15
H 2.43 -2.71 1.01
H 2.26 2.92 1.50
C 1.68 -1.88 -0.91
H 0.06 -2.47 0.43
C -1.20 -0.06 -0.64
H -2.24 1.43 0.59
H 1.34 0.34 1.75
S -0.06 2.25 1.45
C -1.64 -1.35 -1.34
H -2.67 -0.24 0.95
H -0.49 1.90 -1.28